**Bonds broken and formed, calculated (isolated molecules, 298.15 K, bond dissociation enthalpies in kcal/mol, machine-learned potential, ±0.5 kcal/mol)**

C#Cc1ccc(C=O)o1 + C (methane) → C#Cc1ccc(C(C)=O)o1 + [H][H] (hydrogen): ΔH 4.9 kcal/mol
  broken: C-H in C#Cc1ccc(C=O)o1 91.7, C-H in C (methane) 104.7
  formed: C-C in C#Cc1ccc(C(C)=O)o1 87.4, H-H in [H][H] (hydrogen) 104.1